**Proton affinities of CC(=O)c1nc(C=O)cs1 (computed, gas phase, 298.15 K, ±0.02 eV)**

| ion formed | atom | proton affinity (eV) |
| --- | --- | --- |
| CC(=O)c1[nH+]c(C=O)cs1 | N | 9.042 |
| CC(=O)c1nc(C=[OH+])cs1 | O | 8.590 |
| CC(=[OH+])c1nc(C=O)cs1 | O | 8.544 |